**Conformers, computed (gas phase, atoms numbered as in the SMILES, hydrogens last, ±0.004 eV)**

CCONCN(C)c1nccn1CS[C@H]1N[C@@H]1C(C)=O

conformer: shape, ΔE (eV)
1: C1-C2-O3-N4 178°; C2-O3-N4-C5 -120°; O3-N4-C5-N6 177°; N4-C5-N6-C7 -60°; C5-N6-C8-N9 -28°; hydrogen bond N4-H···N9 2.28 Å; hydrogen bond N16-H···O20 2.26 Å, 0.000
2: C1-C2-O3-N4 -70°; C2-O3-N4-C5 -116°; O3-N4-C5-N6 169°; N4-C5-N6-C7 -71°; C5-N6-C8-N9 23°; hydrogen bond N4-H···O20 2.17 Å, 0.038
3: C1-C2-O3-N4 -180°; C2-O3-N4-C5 128°; O3-N4-C5-N6 66°; N4-C5-N6-C7 -68°; C5-N6-C8-N9 -29°; hydrogen bond N4-H···N9 2.22 Å, 0.063
4: C1-C2-O3-N4 70°; C2-O3-N4-C5 -127°; O3-N4-C5-N6 -81°; N4-C5-N6-C7 69°; C5-N6-C8-N9 -105°; hydrogen bond N4-H···O20 2.12 Å, 0.079
5: C1-C2-O3-N4 179°; C2-O3-N4-C5 -126°; O3-N4-C5-N6 -75°; N4-C5-N6-C7 -76°; C5-N6-C8-N9 -102°, 0.122

CN(C)C1=C[C@H](c2cccs2)C1

1: C1-N2-C4-C5 149°; C5-C6-C7-C8 151°, 0.000
2: C1-N2-C4-C5 -12°; C5-C6-C7-C8 153°, 0.018
3: C1-N2-C4-C5 149°; C5-C6-C7-C8 -12°, 0.021
4: C1-N2-C4-C5 -12°; C5-C6-C7-C8 -14°, 0.034

CC(=O)O[C@H]1C=CCC[C@H]1O

1: C1-C2-O4-C5 -178°; C2-O4-C5-C6 150°; C9-C10-O11-H23 161°; hydrogen bond O11-H···O3 2.10 Å, 0.000
2: C1-C2-O4-C5 -179°; C2-O4-C5-C6 150°; C9-C10-O11-H23 161°, 0.051
3: C1-C2-O4-C5 177°; C2-O4-C5-C6 163°; C9-C10-O11-H23 76°, 0.083
4: C1-C2-O4-C5 173°; C2-O4-C5-C6 133°; C9-C10-O11-H23 -55°, 0.144
5: C1-C2-O4-C5 177°; C2-O4-C5-C6 164°; C9-C10-O11-H23 -68°, 0.154

CC(=O)O[C@H]1C=CCC[C@@H]1O

1: C1-C2-O4-C5 -173°; C2-O4-C5-C6 154°; C9-C10-O11-H23 -143°; hydrogen bond O11-H···O3 1.90 Å, 0.000
2: C1-C2-O4-C5 -175°; C2-O4-C5-C6 155°; C9-C10-O11-H23 -145°; hydrogen bond O11-H···O3 1.89 Å, 0.009
3: C1-C2-O4-C5 -179°; C2-O4-C5-C6 155°; C9-C10-O11-H23 172°, 0.064
4: C1-C2-O4-C5 -180°; C2-O4-C5-C6 76°; C9-C10-O11-H23 -68°, 0.080
5: C1-C2-O4-C5 179°; C2-O4-C5-C6 83°; C9-C10-O11-H23 66°, 0.097

C#Cc1c(Cl)ccc(C(C)=O)c1[C@H](N)CO

1: C7-C8-C9-C10 -40°; C8-C12-C13-N14 73°; C12-C13-N14-H24 73°; C12-C13-C15-O16 -176°; C13-C15-O16-H28 -40°; hydrogen bond N14-H···O11 2.02 Å; hydrogen bond O16-H···N14 2.17 Å, 0.000
2: C7-C8-C9-C10 40°; C8-C12-C13-N14 -122°; C12-C13-N14-H24 73°; C12-C13-C15-O16 -178°; C13-C15-O16-H28 -39°; hydrogen bond O16-H···N14 2.18 Å, 0.029
3: C7-C8-C9-C10 130°; C8-C12-C13-N14 -122°; C12-C13-N14-H24 -51°; C12-C13-C15-O16 -174°; C13-C15-O16-H28 -43°; hydrogen bond O16-H···N14 2.23 Å, 0.068
4: C7-C8-C9-C10 63°; C8-C12-C13-N14 -127°; C12-C13-N14-H24 -52°; C12-C13-C15-O16 -55°; C13-C15-O16-H28 79°, 0.099
5: C7-C8-C9-C10 -33°; C8-C12-C13-N14 -128°; C12-C13-N14-H24 -72°; C12-C13-C15-O16 -171°; C13-C15-O16-H28 76°, 0.104

C=C[C@H](S/C=C\C#CC)S(C)(=O)=O

1: C1-C2-C3-S4 -1°; C2-C3-S4-C5 162°; C3-S4-C5-C6 -177°; C2-C3-S10-C11 68°, 0.000
2: C1-C2-C3-S4 -126°; C2-C3-S4-C5 -59°; C3-S4-C5-C6 168°; C2-C3-S10-C11 174°, 0.032
3: C1-C2-C3-S4 -144°; C2-C3-S4-C5 164°; C3-S4-C5-C6 -172°; C2-C3-S10-C11 59°, 0.046
4: C1-C2-C3-S4 -8°; C2-C3-S4-C5 155°; C3-S4-C5-C6 -62°; C2-C3-S10-C11 64°, 0.064
5: C1-C2-C3-S4 -123°; C2-C3-S4-C5 161°; C3-S4-C5-C6 -165°; C2-C3-S10-C11 -63°, 0.069